**Conformers, computed (gas phase, atoms numbered as in the SMILES, hydrogens last, from a machine-learned potential, ±0.004 eV)**

C=C[C@H](N)N/C=C\C(=O)O

| conformer | shape | ΔE (eV) |
| --- | --- | --- |
| 1 | C1-C2-C3-N4 -11°; C2-C3-N4-H15 -63°; C2-C3-N5-C6 -149°; C3-N5-C6-C7 -168°; C6-C7-C8-O9 -1°; hydrogen bond N5-H···O9 1.97 Å | 0.000 |
| 2 | C1-C2-C3-N4 -124°; C2-C3-N4-H15 175°; C2-C3-N5-C6 -86°; C3-N5-C6-C7 167°; C6-C7-C8-O9 0°; hydrogen bond N5-H···O9 1.99 Å | 0.027 |
| 3 | C1-C2-C3-N4 10°; C2-C3-N4-H15 -178°; C2-C3-N5-C6 -138°; C3-N5-C6-C7 -171°; C6-C7-C8-O9 0°; hydrogen bond N5-H···O9 1.99 Å | 0.056 |
| 4 | C1-C2-C3-N4 -123°; C2-C3-N4-H15 -172°; C2-C3-N5-C6 -86°; C3-N5-C6-C7 167°; C6-C7-C8-O9 1°; hydrogen bond N5-H···O9 1.96 Å | 0.061 |
| 5 | C1-C2-C3-N4 -124°; C2-C3-N4-H15 -62°; C2-C3-N5-C6 -57°; C3-N5-C6-C7 -171°; C6-C7-C8-O9 0°; hydrogen bond N5-H···O9 1.96 Å | 0.072 |

C=C[C@H](N)N/C=C\C(C)=O

| conformer | shape | ΔE (eV) |
| --- | --- | --- |
| 1 | C1-C2-C3-N4 129°; C2-C3-N4-H15 -177°; C2-C3-N5-C6 -97°; C3-N5-C6-C7 168°; C6-C7-C8-C9 -180°; hydrogen bond N5-H···O10 1.88 Å | 0.000 |
| 2 | C1-C2-C3-N4 130°; C2-C3-N4-H15 -57°; C2-C3-N5-C6 -101°; C3-N5-C6-C7 169°; C6-C7-C8-C9 -180°; hydrogen bond N5-H···O10 1.87 Å | 0.002 |
| 3 | C1-C2-C3-N4 -11°; C2-C3-N4-H15 179°; C2-C3-N5-C6 -147°; C3-N5-C6-C7 -170°; C6-C7-C8-C9 177°; hydrogen bond N5-H···O10 1.90 Å | 0.028 |
| 4 | C1-C2-C3-N4 -9°; C2-C3-N4-H15 175°; C2-C3-N5-C6 49°; C3-N5-C6-C7 166°; C6-C7-C8-C9 -178°; hydrogen bond N5-H···O10 1.90 Å | 0.039 |
| 5 | C1-C2-C3-N4 -123°; C2-C3-N4-H15 174°; C2-C3-N5-C6 -87°; C3-N5-C6-C7 169°; C6-C7-C8-C9 -177°; hydrogen bond N5-H···O10 1.92 Å | 0.063 |

C=C[C@H](N)N/C=C/[C@H]1CO1

| conformer | shape | ΔE (eV) |
| --- | --- | --- |
| 1 | C1-C2-C3-N4 -123°; C2-C3-N4-H15 54°; C2-C3-N5-C6 -70°; C3-N5-C6-C7 -14°; C6-C7-C8-C9 -75° | 0.000 |
| 2 | C1-C2-C3-N4 -10°; C2-C3-N4-H15 -62°; C2-C3-N5-C6 -172°; C3-N5-C6-C7 16°; C6-C7-C8-C9 36° | 0.006 |
| 3 | C1-C2-C3-N4 -130°; C2-C3-N4-H15 175°; C2-C3-N5-C6 -70°; C3-N5-C6-C7 146°; C6-C7-C8-C9 -68° | 0.012 |
| 4 | C1-C2-C3-N4 -119°; C2-C3-N4-H15 64°; C2-C3-N5-C6 -171°; C3-N5-C6-C7 16°; C6-C7-C8-C9 -68° | 0.034 |
| 5 | C1-C2-C3-N4 7°; C2-C3-N4-H15 179°; C2-C3-N5-C6 -75°; C3-N5-C6-C7 145°; C6-C7-C8-C9 -68° | 0.041 |

C=C[C@H](N)N/C=C\[C@@H]1CO1

| conformer | shape | ΔE (eV) |
| --- | --- | --- |
| 1 | C1-C2-C3-N4 -127°; C2-C3-N4-H15 56°; C2-C3-N5-C6 -72°; C3-N5-C6-C7 154°; C6-C7-C8-C9 53°; hydrogen bond N5-H···O10 2.08 Å | 0.000 |
| 2 | C1-C2-C3-N4 -10°; C2-C3-N4-H15 -63°; C2-C3-N5-C6 -167°; C3-N5-C6-C7 -151°; C6-C7-C8-C9 80°; hydrogen bond N5-H···O10 2.07 Å | 0.002 |
| 3 | C1-C2-C3-N4 -117°; C2-C3-N4-H15 -57°; C2-C3-N5-C6 -174°; C3-N5-C6-C7 155°; C6-C7-C8-C9 53°; hydrogen bond N5-H···O10 2.06 Å | 0.003 |
| 4 | C1-C2-C3-N4 -123°; C2-C3-N4-H15 175°; C2-C3-N5-C6 61°; C3-N5-C6-C7 -154°; C6-C7-C8-C9 82°; hydrogen bond N5-H···O10 2.04 Å | 0.041 |
| 5 | C1-C2-C3-N4 -125°; C2-C3-N4-H15 -170°; C2-C3-N5-C6 -72°; C3-N5-C6-C7 152°; C6-C7-C8-C9 55°; hydrogen bond N5-H···O10 2.06 Å | 0.043 |

C=C[C@H](N)N/C=C/Cl

| conformer | shape | ΔE (eV) |
| --- | --- | --- |
| 1 | C1-C2-C3-N4 -121°; C2-C3-N4-H13 53°; C2-C3-N5-C6 -69°; C3-N5-C6-C7 -11° | 0.000 |
| 2 | C1-C2-C3-N4 110°; C2-C3-N4-H13 -34°; C2-C3-N5-C6 -81°; C3-N5-C6-C7 19° | 0.018 |
| 3 | C1-C2-C3-N4 140°; C2-C3-N4-H13 -59°; C2-C3-N5-C6 -170°; C3-N5-C6-C7 -138° | 0.018 |
| 4 | C1-C2-C3-N4 -118°; C2-C3-N4-H13 -53°; C2-C3-N5-C6 -62°; C3-N5-C6-C7 -142° | 0.027 |
| 5 | C1-C2-C3-N4 -117°; C2-C3-N4-H13 -63°; C2-C3-N5-C6 -162°; C3-N5-C6-C7 -20° | 0.030 |

17
C=C[C@H](N)N/C=C/Cl conformer 1, 0.000 eV
C -1.4445 1.5618 -0.5941
C -0.7786 1.0451 0.4352
C -0.4713 -0.4189 0.5795
N -1.0540 -0.8985 1.8227
N 0.9442 -0.7019 0.6829
C 1.7992 -0.5266 -0.3896
C 1.4473 -0.2972 -1.6590
Cl 2.6497 -0.2459 -2.9039
H -1.6443 2.6207 -0.6661
H -1.8081 0.9329 -1.3971
H -0.4163 1.6763 1.2391
H -0.8367 -0.9441 -0.3119
H -2.0375 -0.6682 1.8595
H -0.9625 -1.9047 1.8782
H 1.3234 -0.4493 1.5817
H 2.8465 -0.6446 -0.1476
H 0.4434 -0.1367 -2.0095

17
C=C[C@H](N)N/C=C/Cl conformer 2, 0.018 eV
C 1.6371 0.3253 -1.1114
C 0.6989 -0.6175 -1.0754
C -0.6680 -0.4511 -0.4636
N -1.7218 -0.4300 -1.4724
N -0.7916 0.7797 0.2947
C -0.2961 0.8507 1.5865
C 0.6091 0.0289 2.1280
Cl 1.1701 0.2854 3.7456
H 2.5824 0.1511 -1.6038
H 1.4746 1.2848 -0.6410
H 0.8728 -1.5826 -1.5391
H -0.8615 -1.3080 0.1954
H -1.3842 0.0179 -2.3146
H -2.0007 -1.3686 -1.7177
H -1.7214 1.1544 0.1967
H -0.6768 1.6774 2.1702
H 1.0771 -0.7979 1.6220

17
C=C[C@H](N)N/C=C/Cl conformer 3, 0.018 eV
C 0.3821 -2.5060 -0.7884
C -0.3852 -1.5298 -1.2683
C -0.6729 -0.2307 -0.5708
N -0.6560 0.8319 -1.5653
N 0.2073 -0.0582 0.5794
C -0.1069 0.9908 1.4362
C 0.7791 1.8296 1.9779
Cl 0.3094 2.9984 3.1605
H 0.5436 -3.4088 -1.3586
H 0.8470 -2.4325 0.1842
H -0.8587 -1.6291 -2.2365
H -1.6881 -0.2621 -0.1659
H 0.2450 0.8678 -2.0263
H -0.8090 1.7310 -1.1268
H 1.1830 -0.0757 0.3126
H -1.1558 1.0705 1.6949
H 1.8360 1.8129 1.7613

17
C=C[C@H](N)N/C=C/Cl conformer 4, 0.027 eV
C -1.3396 -0.4612 1.9953
C -0.9497 -0.8599 0.7866
C -0.8028 0.0647 -0.3867
N -1.6928 -0.2441 -1.4956
N 0.5429 -0.0338 -0.9361
C 1.6040 0.3194 -0.1086
C 2.6921 0.9755 -0.5163
Cl 4.0311 1.2454 0.5422
H -1.5397 0.5828 2.1997
H -1.4693 -1.1603 2.8082
H -0.7375 -1.9052 0.5860
H -1.0378 1.0851 -0.0595
H -1.5791 -1.2173 -1.7552
H -2.6540 -0.1183 -1.2077
H 0.5734 0.4000 -1.8486
H 1.5239 -0.0200 0.9154
H 2.8349 1.3471 -1.5191

C=C[C@H](N)N/C=C/N(C)C

| conformer | shape | ΔE (eV) |
| --- | --- | --- |
| 1 | C1-C2-C3-N4 -10°; C2-C3-N4-H15 -177°; C2-C3-N5-C6 -173°; C3-N5-C6-C7 -122°; C6-C7-N8-C9 135° | 0.000 |
| 2 | C1-C2-C3-N4 -128°; C2-C3-N4-H15 58°; C2-C3-N5-C6 -67°; C3-N5-C6-C7 131°; C6-C7-N8-C9 8° | 0.018 |
| 3 | C1-C2-C3-N4 -116°; C2-C3-N4-H15 60°; C2-C3-N5-C6 -64°; C3-N5-C6-C7 -128°; C6-C7-N8-C9 135° | 0.024 |
| 4 | C1-C2-C3-N4 -11°; C2-C3-N4-H15 -175°; C2-C3-N5-C6 -172°; C3-N5-C6-C7 14°; C6-C7-N8-C9 -135° | 0.026 |
| 5 | C1-C2-C3-N4 -105°; C2-C3-N4-H15 -53°; C2-C3-N5-C6 -73°; C3-N5-C6-C7 5°; C6-C7-N8-C9 -135° | 0.041 |